Reaction enthalpies from bond strengths (calculated, isolated molecules, 298.15 K, bond dissociation enthalpies in kcal/mol, from a machine-learned potential, ±0.6 kcal/mol)

CC(=O)OCOC(=O)C(N)S + N -> CC(=O)OCOC(=O)C(N)N + S: ΔH 2.2 kcal/mol
  broken: C-S in CC(=O)OCOC(=O)C(N)S 54.8, N-H in N 107.2
  formed: C-N in CC(=O)OCOC(=O)C(N)N 68.9, S-H in S 90.9

C=CCNS(=O)(=O)c1cccc(CO)c1 + F -> C=CF + CNS(=O)(=O)c1cccc(CO)c1: ΔH 12.8 kcal/mol
  broken: C-C in C=CCNS(=O)(=O)c1cccc(CO)c1 96.4, F-H in F 136.3
  formed: C-F in C=CF 124.1, C-H in CNS(=O)(=O)c1cccc(CO)c1 95.8